Electron affinities of radicals, computed (gas phase, 298.15 K, from a machine-learned potential, ±0.5 kcal/mol)

| radical | anion | electron affinity (kcal/mol) |
| --- | --- | --- |
| CC(C[S])CC#N | CC(C[S-])CC#N | 58.0 |
| CC([CH]C#N)CS | CC([CH-]C#N)CS | 39.0 |
| CCOC1=C[N]C=C1 | CCOc1cc[n-]c1 | 43.0 |
| COC(=O)c1ccc2ccc(C[NH])cc2n1 | COC(=O)c1ccc2ccc(C[NH-])cc2n1 | 33.3 |
| [NH]C(=O)c1cc2ccc(Br)cc2o1 | [NH-]C(=O)c1cc2ccc(Br)cc2o1 | 78.1 |
| [NH]C(=O)N1CCC([N+](=O)[O-])CC1=O | [NH-]C(=O)N1CCC([N+](=O)[O-])CC1=O | 76.0 |
| NC(=O)N1CCC([N+](=O)[O-])[CH]C1=O | NC(=O)N1CCC([N+](=O)[O-])[CH-]C1=O | 67.4 |
| [CH2]C(=O)N=CB(O)O | [CH2-]C(=O)N=CB(O)O | 62.5 |
| CC(=O)N=CB([O])O | CC(=O)N=CB([O-])O | 84.9 |
| [O]Cc1nn[nH]n1 | [O-]Cc1nn[nH]n1 | 51.7 |
| OCC1=N[N]N=N1 | OCc1nn[n-]n1 | 98.9 |